Conformers (calculated, isolated molecules, atoms numbered as in the SMILES, hydrogens last, ±0.1 kcal/mol)

**CCO[C@@H]1N[C@H]([C@@](CO/C=N/O)(CC(C)C)OC)Oc2nn[nH]c21**

conformer: shape | ΔE (kcal/mol)
1: C1-C2-O3-C4 -86°; C2-O3-C4-N5 -76°; N5-C6-C7-C8 61°; C6-C7-C8-O9 59°; C7-C8-O9-C10 177° | 0.00
2: C1-C2-O3-C4 100°; C2-O3-C4-N5 -69°; N5-C6-C7-C8 -65°; C6-C7-C8-O9 72°; C7-C8-O9-C10 175° | 2.25
3: C1-C2-O3-C4 100°; C2-O3-C4-N5 -69°; N5-C6-C7-C8 -68°; C6-C7-C8-O9 68°; C7-C8-O9-C10 174° | 2.41
4: C1-C2-O3-C4 95°; C2-O3-C4-N5 -73°; N5-C6-C7-C8 -174°; C6-C7-C8-O9 -59°; C7-C8-O9-C10 180° | 4.29
5: C1-C2-O3-C4 -180°; C2-O3-C4-N5 -71°; N5-C6-C7-C8 62°; C6-C7-C8-O9 -82°; C7-C8-O9-C10 177° | 5.74

**CO/C(CC#N)=N/CNC(C)=O**

1: C1-O2-C3-C4 180°; O2-C3-C4-C5 -108°; C3-N7-C8-N9 114°; N7-C8-N9-C10 -80°; C8-N9-C10-C11 172° | 0.00
2: C1-O2-C3-C4 180°; O2-C3-C4-C5 109°; C3-N7-C8-N9 -114°; N7-C8-N9-C10 80°; C8-N9-C10-C11 -173° | 0.23
3: C1-O2-C3-C4 -178°; O2-C3-C4-C5 85°; C3-N7-C8-N9 65°; N7-C8-N9-C10 -118°; C8-N9-C10-C11 -178° | 0.80
4: C1-O2-C3-C4 -179°; O2-C3-C4-C5 4°; C3-N7-C8-N9 114°; N7-C8-N9-C10 -81°; C8-N9-C10-C11 171° | 1.60
5: C1-O2-C3-C4 -178°; O2-C3-C4-C5 102°; C3-N7-C8-N9 -178°; N7-C8-N9-C10 166°; C8-N9-C10-C11 180° | 4.14

**CN(C)[C@@H](N[C@H]1CO1)C(=O)O**

1: C1-N2-C4-N5 -71°; N2-C4-N5-C6 -77°; C4-N5-C6-C7 -145°; N2-C4-C9-O10 -128°; C4-C9-O11-H23 179° | 0.00
2: C1-N2-C4-N5 66°; N2-C4-N5-C6 -120°; C4-N5-C6-C7 -143°; N2-C4-C9-O10 -113°; C4-C9-O11-H23 -180°; hydrogen bond N5-H···O10 2.18 Å | 1.08
3: C1-N2-C4-N5 71°; N2-C4-N5-C6 -145°; C4-N5-C6-C7 78°; N2-C4-C9-O10 -150°; C4-C9-O11-H23 -9°; hydrogen bond O11-H···N2 1.98 Å | 1.18
4: C1-N2-C4-N5 -74°; N2-C4-N5-C6 -160°; C4-N5-C6-C7 -171°; N2-C4-C9-O10 71°; C4-C9-O11-H23 -9°; hydrogen bond O11-H···N5 2.08 Å; hydrogen bond O11-H···O8 2.29 Å | 2.25
5: C1-N2-C4-N5 166°; N2-C4-N5-C6 64°; C4-N5-C6-C7 -156°; N2-C4-C9-O10 153°; C4-C9-O11-H23 6°; hydrogen bond O11-H···N2 1.95 Å | 2.72